## Conformers of C#CCC(=O)/N=C/c1ccc(N)cc1 (computed, gas phase, atoms numbered as in the SMILES, hydrogens last, from a machine-learned potential, ±0.4 kJ/mol)

conformer	shape	energy above the lowest (kJ/mol)
1	C2-C3-C4-O5 129°; C3-C4-N6-C7 142°; N6-C7-C8-C9 -178°; C10-C11-N12-H21 24°	0.0
2	C2-C3-C4-O5 -126°; C3-C4-N6-C7 -136°; N6-C7-C8-C9 -178°; C10-C11-N12-H21 159°	0.2
3	C2-C3-C4-O5 -5°; C3-C4-N6-C7 -147°; N6-C7-C8-C9 -179°; C10-C11-N12-H21 -159°	0.9
4	C2-C3-C4-O5 0°; C3-C4-N6-C7 178°; N6-C7-C8-C9 -180°; C10-C11-N12-H21 23°	2.6